Effects of one substituent (calculated, isolated molecules, 298.15 K, ±0.6 kcal/mol):

**Bond dissociation enthalpy**

substituent: molecule; product; bond dissociation enthalpy (kcal/mol)
4-chlorophenyl: O=C(Cc1ccc(Cl)cc1)OC(=O)CC(F)(F)F; O=[C]OC(=O)CC(F)(F)F + [CH2]c1ccc(Cl)cc1; 79.3
acetamido: CC(=O)NCC(=O)OC(=O)CC(F)(F)F; [CH2]NC(C)=O + O=[C]OC(=O)CC(F)(F)F; 84.6
oxiranyl: O=C(CC1CO1)OC(=O)CC(F)(F)F; O=[C]OC(=O)CC(F)(F)F + [CH2]C1CO1; 88.1
H: CC(=O)OC(=O)CC(F)(F)F; [CH3] + O=[C]OC(=O)CC(F)(F)F; 92.4
2-oxopropyl: CC(=O)CCC(=O)OC(=O)CC(F)(F)F; [CH2]CC(C)=O + O=[C]OC(=O)CC(F)(F)F; 93.8

**Deprotonation enthalpy**

substituent: molecule; product; deprotonation enthalpy (kcal/mol)
hydroxymethyl: OCCC(CO)C1CC1; [O-]CC(CCO)C1CC1; 355.3
hydroxy: OCC(CO)C1CC1; [O-]CC(CO)C1CC1; 359.2
4-pyridyl: OCC(Cc1ccncc1)C1CC1; [O-]CC(Cc1ccncc1)C1CC1; 364.8
isopropenyl: C=C(C)CC(CO)C1CC1; C=C(C)CC(C[O-])C1CC1; 370.9
methoxy: COCC(CO)C1CC1; COCC(C[O-])C1CC1; 374.7

**Hydrolysis of the C(=O)-O bond with O**

substituent: molecule; product; reaction enthalpy (kcal/mol)
H: NCC(=O)OCc1ccccc1; NCC(=O)O + OCc1ccccc1; 4.3
methyl: CC(N)C(=O)OCc1ccccc1; CC(N)C(=O)O + OCc1ccccc1; 4.7
methylthio: CSC(N)C(=O)OCc1ccccc1; CSC(N)C(=O)O + OCc1ccccc1; 4.7
cyano: N#CC(N)C(=O)OCc1ccccc1; N#CC(N)C(=O)O + OCc1ccccc1; 5.4
nitro: NC(C(=O)OCc1ccccc1)[N+](=O)[O-]; NC(C(=O)O)[N+](=O)[O-] + OCc1ccccc1; 5.6